## Calculated conformers of N#C[C@H]1CCOc2cnc(/N=N/c3ccnc4ccccc34)cc21 (gas phase, atoms numbered as in the SMILES, hydrogens last, ±0.004 eV)

conformer	shape	relative energy (eV)
1	N9-C10-N11-N12 172°; N11-N12-C13-C14 -23°	0.000
2	N9-C10-N11-N12 -178°; N11-N12-C13-C14 15°	0.005
3	N9-C10-N11-N12 -176°; N11-N12-C13-C14 8°	0.009
4	N9-C10-N11-N12 -7°; N11-N12-C13-C14 -23°	0.042